## Calculated binding of pairs of molecules (isolated molecules, best geometry found, against the relaxed molecules far apart, ±0.4 kJ/mol)

pair: energy gained on contact (kJ/mol), closest contact
C[P@@H]C(C)C with chloromethane (CCl): 13.2, H···Cl 2.95 Å
C=CCCOC with formaldehyde (C=O): 13.5, O···H 2.37 Å
CC/C=C/P with water (O): 14.6, C···H 2.40 Å
C=C(C)CO with fluoroform (FC(F)F): 18.4, O···H 2.26 Å
C=C/C=C/SC with formaldehyde (C=O): 20.7, H···O 2.44 Å
NC(=S)NCF with acetonitrile (CC#N): 36.9, H···N 2.05 Å